**Conformers, calculated (isolated molecules, atoms numbered as in the SMILES, hydrogens last, ±0.4 kJ/mol)**

C[Si](C)(C)C[C@H]1C[C@@H]2CCC[C@@]2(N)C1

{"conformer": "1", "shape": "C1-Si2-C5-C6 -48°; Si2-C5-C6-C7 176°; C11-C12-N13-H36 -43°", "energy_above_the_lowest_kj_per_mol": 0.00}
{"conformer": "2", "shape": "C1-Si2-C5-C6 -61°; Si2-C5-C6-C7 -55°; C11-C12-N13-H36 -178°", "energy_above_the_lowest_kj_per_mol": 5.64}

C[Si](C)(C)C[C@H]1C[C@H]2OCC[C@]12C#N

{"conformer": "1", "shape": "C1-Si2-C5-C6 62°; Si2-C5-C6-C7 -175°", "energy_above_the_lowest_kj_per_mol": 0.00}
{"conformer": "2", "shape": "C1-Si2-C5-C6 56°; Si2-C5-C6-C7 -176°", "energy_above_the_lowest_kj_per_mol": 0.08}
{"conformer": "3", "shape": "C1-Si2-C5-C6 166°; Si2-C5-C6-C7 64°", "energy_above_the_lowest_kj_per_mol": 2.99}

C[Si](C)(C)C[C@H]1C[C@H]2OCC[C@@]12C#N

{"conformer": "1", "shape": "C1-Si2-C5-C6 -178°; Si2-C5-C6-C7 75°", "energy_above_the_lowest_kj_per_mol": 0.00}
{"conformer": "2", "shape": "C1-Si2-C5-C6 73°; Si2-C5-C6-C7 -176°", "energy_above_the_lowest_kj_per_mol": 3.87}
{"conformer": "3", "shape": "C1-Si2-C5-C6 -73°; Si2-C5-C6-C7 67°", "energy_above_the_lowest_kj_per_mol": 6.59}
{"conformer": "4", "shape": "C1-Si2-C5-C6 176°; Si2-C5-C6-C7 72°", "energy_above_the_lowest_kj_per_mol": 6.66}
{"conformer": "5", "shape": "C1-Si2-C5-C6 43°; Si2-C5-C6-C7 -53°", "energy_above_the_lowest_kj_per_mol": 26.77}

C[Si](C)(C)C[C@H]1C[C@@H]2OCC[C@]12C#N

{"conformer": "1", "shape": "C1-Si2-C5-C6 -69°; Si2-C5-C6-C7 73°", "energy_above_the_lowest_kj_per_mol": 0.00}
{"conformer": "2", "shape": "C1-Si2-C5-C6 56°; Si2-C5-C6-C7 171°", "energy_above_the_lowest_kj_per_mol": 0.39}
{"conformer": "3", "shape": "C1-Si2-C5-C6 136°; Si2-C5-C6-C7 178°", "energy_above_the_lowest_kj_per_mol": 1.28}
{"conformer": "4", "shape": "C1-Si2-C5-C6 -179°; Si2-C5-C6-C7 178°", "energy_above_the_lowest_kj_per_mol": 3.95}
{"conformer": "5", "shape": "C1-Si2-C5-C6 59°; Si2-C5-C6-C7 81°", "energy_above_the_lowest_kj_per_mol": 8.78}

C[Si](C)(C)C[C@H]1CNC[C@]1(N)/C=C/N1CCC[C@@]1(C=O)/C=N/O

{"conformer": "1", "shape": "C1-Si2-C5-C6 47°; Si2-C5-C6-C7 65°; C9-C10-N11-H41 -61°; C9-C10-C12-C13 145°; C12-C13-N14-C15 -11°", "energy_above_the_lowest_kj_per_mol": 0.00}
{"conformer": "2", "shape": "C1-Si2-C5-C6 168°; Si2-C5-C6-C7 74°; C9-C10-N11-H41 49°; C9-C10-C12-C13 -100°; C12-C13-N14-C15 12°", "energy_above_the_lowest_kj_per_mol": 0.44}
{"conformer": "3", "shape": "C1-Si2-C5-C6 -72°; Si2-C5-C6-C7 68°; C9-C10-N11-H41 170°; C9-C10-C12-C13 16°; C12-C13-N14-C15 14°", "energy_above_the_lowest_kj_per_mol": 2.74}
{"conformer": "4", "shape": "C1-Si2-C5-C6 -73°; Si2-C5-C6-C7 65°; C9-C10-N11-H41 -76°; C9-C10-C12-C13 7°; C12-C13-N14-C15 13°", "energy_above_the_lowest_kj_per_mol": 4.78}
{"conformer": "5", "shape": "C1-Si2-C5-C6 43°; Si2-C5-C6-C7 69°; C9-C10-N11-H41 180°; C9-C10-C12-C13 122°; C12-C13-N14-C15 4°", "energy_above_the_lowest_kj_per_mol": 14.95}

C[Si](C)(C)C[C@H]1CNC[C@]1(N)/C=C/N1CCC[C@@]1(C=O)/C=N\O

{"conformer": "1", "shape": "C1-Si2-C5-C6 163°; Si2-C5-C6-C7 70°; C9-C10-N11-H41 -70°; C9-C10-C12-C13 -113°; C12-C13-N14-C15 13°", "energy_above_the_lowest_kj_per_mol": 0.00}
{"conformer": "2", "shape": "C1-Si2-C5-C6 166°; Si2-C5-C6-C7 69°; C9-C10-N11-H41 170°; C9-C10-C12-C13 131°; C12-C13-N14-C15 16°", "energy_above_the_lowest_kj_per_mol": 4.14}
{"conformer": "3", "shape": "C1-Si2-C5-C6 165°; Si2-C5-C6-C7 68°; C9-C10-N11-H41 167°; C9-C10-C12-C13 115°; C12-C13-N14-C15 -5°", "energy_above_the_lowest_kj_per_mol": 4.48}
{"conformer": "4", "shape": "C1-Si2-C5-C6 176°; Si2-C5-C6-C7 77°; C9-C10-N11-H41 -78°; C9-C10-C12-C13 5°; C12-C13-N14-C15 -175°", "energy_above_the_lowest_kj_per_mol": 7.28}
{"conformer": "5", "shape": "C1-Si2-C5-C6 46°; Si2-C5-C6-C7 67°; C9-C10-N11-H41 -62°; C9-C10-C12-C13 149°; C12-C13-N14-C15 -7°", "energy_above_the_lowest_kj_per_mol": 9.54}